**Calculated tautomeric equilibria (isolated molecules, 298.15 K, ±0.4 to 1 kcal/mol)**

tautomer A,tautomer B,ΔH (A to B) (kcal/mol),ΔG (A to B) (kcal/mol)
CC(=O)OCNc1cccc(S)c1,C=C(O)OCN=C1CC=CC(=S)C1,55.2,56.6
CC(=O)OCNc1cccc(S)c1,C=C(O)OCN=C1C=CCC(=S)C1,56.5,57.3
CC(=O)OCNc1cccc(S)c1,CC(=O)OCNC1=CC=CC(=S)C1,21.0,21.0
CC(=O)OCNc1cccc(S)c1,CC(=O)OCNC1=CC(=S)C=CC1,17.1,17.5
CSCC(C)(C)NC(C)=O,CSCC(C)(C)N=C(C)O,15.1,16.2
CSCC(C)(C)NC(C)=O,C=C(O)NC(C)(C)CSC,25.1,26.6
CC(=O)C1CCCC1Cl,C=C(O)C1CCCC1Cl,11.8,12.1
CC(=O)C1CCCC1Cl,CC(O)=C1CCCC1Cl,7.2,7.6
O=C(Cc1ccccc1)C1NC1CNC1CCCCC1,OC(Cc1ccccc1)=C1NC1CNC1CCCCC1,23.9,22.9
O=C(Cc1ccccc1)C1NC1CNC1CCCCC1,OC(=Cc1ccccc1)C1NC1CNC1CCCCC1,8.1,7.9
CC(=O)Nc1c[nH]c(C(C)C)n1,CC(=O)Nc1cnc(C(C)C)[nH]1,2.7,2.7
CC(=O)Nc1c[nH]c(C(C)C)n1,CC(O)=Nc1cnc(C(C)C)[nH]1,13.4,14.1
CC(=O)Nc1c[nH]c(C(C)C)n1,C=C(O)NC1=CNC(=C(C)C)N1,56.2,55.6
CC(=O)Nc1c[nH]c(C(C)C)n1,CC(O)=Nc1c[nH]c(C(C)C)n1,6.0,6.9
CN(C)CNC(=O)Cc1ccccc1,CN(C)CN=C(O)Cc1ccccc1,10.6,11.3
CN(C)CNC(=O)Cc1ccccc1,CN(C)CNC(O)=Cc1ccccc1,19.6,20.3
CN(CCl)C(=O)CCc1ccccc1,CN(CCl)C(O)=CCc1ccccc1,22.7,22.9
NCCNC(=O)OCF,NCCN=C(O)OCF,18.0,19.1
COc1cccc(C(=O)CN)c1,COc1cccc(C(O)C=N)c1,9.1,9.9
COc1cccc(C(=O)CN)c1,COc1cccc(C(O)=CN)c1,7.8,8.2
O=C(NC1CCC2CCNCCCC21)c1cnc2ccccc2c1,OC(=NC1CCC2CCNCCCC21)c1cnc2ccccc2c1,14.7,15.1
CCC(O)=CS(C)(=O)=O,CCC(=O)CS(C)(=O)=O,-4.4,-5.0
CCC(O)=CS(C)(=O)=O,CC=C(O)CS(C)(=O)=O,3.1,2.7
CCC=Cc1cccc(NC(C)=O)c1,CCC=Cc1cccc(N=C(C)O)c1,10.5,11.1
CCC=Cc1cccc(NC(C)=O)c1,C=C(O)Nc1cccc(C=CCC)c1,24.4,25.2